## Vibrations, calculated (isolated molecules, harmonic)

### COC[C@H](O)CC(=O)CCCl, C7H13ClO3

Vibrational wavenumbers, cm⁻¹: 20, 60, 75, 81, 102, 138, 142, 198, 210, 234, 290, 333, 378, 383, 455, 491, 532, 600, 730, 751, 808, 835, 884, 916, 973, 997, 1031, 1062, 1090, 1114, 1139, 1160, 1172, 1189, 1218, 1248, 1259, 1286, 1300, 1313, 1367, 1392, 1403, 1419, 1460, 1463, 1476, 1482, 1498, 1500, 1507, 1522, 1749, 2974, 3001, 3041, 3043, 3049, 3060, 3063, 3102, 3110, 3112, 3140, 3175, 3725
Zero-point energy: 526.6 kJ/mol
Entropy at 298.15 K (vibrations below 60 cm^-1 counted as 60): 477.7 J/(mol K)
Rotational constants (GHz): 1.467, 0.501, 0.420

### COCC[C@H]1NCC[C@]1(NC(=O)Nc1cccc(NN)c1)OC, C15H25N5O3

Vibrational wavenumbers, cm⁻¹: 22, 31, 43, 55, 72, 78, 87, 94, 96, 112, 137, 140, 146, 208, 218, 221, 226, 233, 247, 255, 265, 297, 334, 356, 392, 398, 410, 414, 454, 457, 467, 495, 520, 549, 557, 576, 594, 611, 634, 656, 679, 709, 739, 776, 788, 802, 813, 824, 874, 877, 902, 912, 943, 964, 972, 979, 980, 994, 1008, 1014, 1032, 1049, 1088, 1093, 1103, 1114, 1127, 1136, 1150, 1167, 1177, 1180, 1180, 1188, 1208, 1228, 1230, 1235, 1247, 1252, 1271, 1284, 1305, 1310, 1326, 1336, 1341, 1346, 1357, 1361, 1377, 1396, 1434, 1445, 1466, 1474, 1475, 1480, 1484, 1499, 1502, 1510, 1511, 1515, 1518, 1524, 1534, 1543, 1567, 1645, 1656, 1704, 1774, 2990, 3001, 3003, 3019, 3031, 3047, 3053, 3063, 3063, 3088, 3090, 3120, 3137, 3142, 3153, 3173, 3188, 3203, 3211, 3448, 3463, 3545, 3584, 3612, 3641
Zero-point energy: 1084.0 kJ/mol
Entropy at 298.15 K (vibrations below 60 cm^-1 counted as 60): 671.0 J/(mol K)
Rotational constants (GHz): 0.273, 0.235, 0.153